Isomers of C5H7NOS, calculated (isolated molecules, 298.15 K, machine-learned potential, ±0.8 kJ/mol)

isomer: enthalpy above the lowest of these (kJ/mol)
- CS[C@@H](O)/C=C\C#N: 7
- CS[C@@H](O)/C=C/C#N: 0